Calculated positions (Å), displacements from the relaxed shape (Å), forces (kJ/mol/Å, ±0.9) and work on the way back, half of force times distance (kJ/mol), a distorted molecule. Atoms in the order of the SMILES, hydrogens last

OC[C@H](CS)Oc1ccccc1:

24
positions, displacements, forces, work
O -3.411 0.153 -0.042 0.012 0.070 -0.055 107.0 -318.4 39.9 11.6
C -2.502 0.848 0.834 0.047 0.012 0.004 -316.4 -255.2 -11.5 9.0
C -1.215 0.858 0.287 -0.080 0.001 0.002 591.7 126.4 -93.9 23.7
C -1.011 1.378 -1.133 0.039 -0.021 0.002 -324.3 83.8 -133.3 7.3
S -1.296 3.236 -1.219 0.009 0.048 0.014 -54.6 -75.2 11.1 2.0
O -0.668 -0.436 0.295 0.054 0.074 -0.005 -414.9 -200.5 28.6 18.7
C 0.562 -0.790 0.164 -0.049 0.011 -0.062 342.9 115.1 45.4 9.2
C 0.969 -2.089 0.119 0.048 0.070 -0.025 -450.8 -326.3 -21.8 22.0
C 2.178 -2.613 0.049 -0.065 -0.047 -0.035 409.8 528.8 52.9 26.7
C 3.248 -1.599 0.115 -0.025 0.028 0.013 87.2 -11.1 -22.3 1.4
C 3.008 -0.201 0.225 0.051 0.079 0.042 -850.7 -870.0 -15.7 56.4
C 1.584 0.088 0.249 -0.047 -0.058 0.004 271.6 442.5 -12.4 19.2
H -3.055 -0.829 -0.055 0.009 -0.023 -0.020 -113.8 281.9 -8.8 3.7
H -2.534 0.439 1.834 -0.014 0.000 -0.014 19.0 -28.4 26.0 0.3
H -2.919 1.778 0.878 0.025 -0.070 0.010 -69.1 267.8 20.7 10.1
H -0.567 1.441 0.978 -0.052 -0.010 0.019 -31.5 18.5 -34.8 -0.4
H -1.812 0.890 -1.849 -0.044 0.005 -0.079 170.2 82.8 138.9 9.0
H -0.031 1.270 -1.561 0.024 0.043 -0.020 35.4 -33.5 23.0 0.5
H -2.658 3.232 -1.072 -0.024 0.063 0.015 77.1 -11.1 -10.4 1.4
H 0.163 -2.830 0.139 0.051 0.046 0.005 -10.1 21.7 -0.4 -0.2
H 2.443 -3.588 0.123 -0.029 0.033 0.099 29.9 -264.4 -12.3 5.4
H 4.314 -1.907 0.043 0.010 0.037 -0.008 -84.8 -1.1 10.2 0.5
H 3.676 0.440 0.158 -0.069 -0.021 -0.040 565.7 560.6 -26.2 24.9
H 1.357 1.199 0.282 -0.060 -0.003 -0.023 13.6 -134.2 7.0 0.3

Sum of the work: 262.6 kJ/mol. Energy above the relaxed shape: 255.3 kJ/mol